Computed positions (Å), relaxed molecules. Atoms in the order of the SMILES, hydrogens last

COC[C@H](c1ccccc1)[S@@](C)=O

atom x y z
C1 -1.561 2.309 -2.427
O2 -1.144 1.305 -1.527
C3 -0.375 1.845 -0.480
C4 -0.120 0.779 0.569
C5 0.657 -0.426 0.126
C6 0.163 -1.296 -0.851
C7 0.888 -2.428 -1.209
C8 2.107 -2.706 -0.603
C9 2.606 -1.844 0.367
C10 1.881 -0.715 0.730
S11 -1.760 0.284 1.235
C12 -1.125 -0.540 2.700
O13 -2.397 1.540 1.705
H14 -2.144 1.824 -3.204
H15 -2.180 3.053 -1.918
H16 -0.702 2.811 -2.880
H17 0.587 2.215 -0.859
H18 -0.911 2.674 -0.005
H19 0.388 1.266 1.406
H20 -0.780 -1.078 -1.328
H21 0.495 -3.095 -1.964
H22 2.666 -3.589 -0.882
H23 3.554 -2.052 0.845
H24 2.268 -0.050 1.493
H25 -0.552 0.178 3.285
H26 -1.992 -0.873 3.265
H27 -0.515 -1.392 2.407

C/C(O)=C\C(C)(C)C

atom x y z
C1 2.262 -0.079 0.909
C2 0.919 -0.025 1.553
O3 1.075 -0.023 2.919
C4 -0.290 0.018 0.982
C5 -0.653 0.022 -0.493
C6 -0.094 1.255 -1.211
C7 -2.179 0.075 -0.589
C8 -0.181 -1.256 -1.195
H9 2.202 -0.066 -0.171
H10 2.780 -0.985 1.224
H11 2.858 0.771 1.241
H12 0.204 0.003 3.324
H13 -1.135 0.058 1.666
H14 -0.443 2.167 -0.726
H15 0.995 1.272 -1.207
H16 -0.427 1.268 -2.250
H17 -2.567 0.977 -0.114
H18 -2.629 -0.789 -0.099
H19 -2.495 0.077 -1.633
H20 0.903 -1.356 -1.175
H21 -0.608 -2.134 -0.712
H22 -0.499 -1.250 -2.240

CC/C=C\C=N\c1ccc(OC)cc1

atom x y z
C1 -1.040 -2.810 -4.246
C2 -1.451 -2.809 -2.774
C3 -2.520 -1.797 -2.507
C4 -2.469 -0.748 -1.671
C5 -1.338 -0.389 -0.835
N6 -1.405 0.633 -0.065
C7 -0.266 0.970 0.693
C8 -0.460 1.469 1.977
C9 0.618 1.813 2.787
C10 1.915 1.690 2.295
O11 3.038 2.012 2.992
C12 2.855 2.483 4.312
C13 2.119 1.228 0.994
C14 1.042 0.869 0.204
H15 -0.288 -3.573 -4.440
H16 -0.629 -1.842 -4.532
H17 -1.898 -3.011 -4.887
H18 -1.836 -3.797 -2.513
H19 -0.578 -2.639 -2.146
H20 -3.433 -1.933 -3.077
H21 -3.322 -0.087 -1.588
H22 -0.443 -1.013 -0.867
H23 -1.472 1.574 2.342
H24 0.432 2.182 3.784
H25 2.277 3.409 4.325
H26 3.849 2.672 4.702
H27 2.356 1.736 4.933
H28 3.131 1.168 0.619
H29 1.213 0.538 -0.812

C=C(C)CO[SiH2]N(C)C

atom x y z
C1 -2.488 -1.803 -1.224
C2 -2.373 -0.699 -0.489
C3 -3.521 0.216 -0.185
C4 -1.066 -0.270 0.109
O5 -0.011 -1.138 -0.237
Si6 1.440 -1.060 0.526
N7 2.292 0.404 0.385
C8 2.936 0.793 -0.855
C9 2.163 1.497 1.326
H10 -1.631 -2.429 -1.416
H11 -3.444 -2.089 -1.642
H12 -3.671 0.312 0.892
H13 -3.334 1.218 -0.573
H14 -4.442 -0.156 -0.626
H15 -1.180 -0.220 1.201
H16 -0.839 0.749 -0.231
H17 1.219 -1.249 1.974
H18 2.213 -2.130 -0.118
H19 3.930 1.201 -0.659
H20 2.360 1.554 -1.393
H21 3.047 -0.071 -1.509
H22 1.550 2.312 0.926
H23 3.145 1.910 1.571
H24 1.705 1.147 2.250

C[S@](=O)C(=S)CN

atom x y z
C1 -1.868 1.202 -0.566
S2 -1.183 0.050 0.640
O3 -0.438 0.872 1.625
C4 0.024 -0.680 -0.515
S5 -0.504 -1.656 -1.686
C6 1.455 -0.376 -0.159
N7 1.853 -1.028 1.081
H8 -2.326 0.638 -1.373
H9 -2.610 1.785 -0.026
H10 -1.068 1.847 -0.923
H11 2.090 -0.704 -0.978
H12 1.569 0.700 -0.022
H13 1.343 -0.629 1.859
H14 1.664 -2.021 1.044

NC[C@H](CCC(=O)O)c1ccc(C(F)(F)F)cc1

atom x y z
N1 3.133 -0.186 -0.031
C2 2.449 1.075 -0.310
C3 1.019 1.082 0.243
C4 1.025 0.993 1.769
C5 -0.359 1.056 2.393
C6 -1.026 2.394 2.225
O7 -0.512 3.393 1.794
O8 -2.308 2.364 2.643
C9 0.184 0.009 -0.418
C10 -0.639 0.338 -1.496
C11 -1.399 -0.628 -2.144
C12 -1.341 -1.948 -1.714
C13 -2.200 -2.983 -2.374
F14 -3.422 -3.039 -1.821
F15 -1.676 -4.210 -2.275
F16 -2.379 -2.730 -3.675
C17 -0.528 -2.298 -0.642
C18 0.227 -1.325 -0.001
H19 2.809 -0.906 -0.664
H20 4.125 -0.086 -0.193
H21 2.413 1.318 -1.377
H22 3.004 1.874 0.187
H23 0.589 2.047 -0.034
H24 1.624 1.821 2.151
H25 1.523 0.076 2.080
H26 -1.026 0.295 1.984
H27 -0.311 0.866 3.467
H28 -2.651 3.259 2.526
H29 -0.690 1.366 -1.828
H30 -2.032 -0.357 -2.977
H31 -0.484 -3.325 -0.311
H32 0.859 -1.606 0.830